Computed positions (bohr), relaxed molecules. Atoms in the order of the SMILES, hydrogens last

C=C(C)CN(C)/C=C/C=O

atom	x (bohr)	y (bohr)	z (bohr)
C1	-2.309	3.500	-4.154
C2	-0.563	2.391	-2.712
C3	1.453	0.697	-3.750
C4	-0.549	2.778	0.109
N5	-0.837	0.425	1.500
C6	-3.165	-0.961	1.154
C7	1.211	-0.796	2.413
C8	1.337	-3.223	3.228
C9	3.705	-4.137	4.237
O10	4.088	-6.268	5.010
H11	-3.748	4.701	-3.338
H12	-2.332	3.246	-6.181
H13	3.327	1.429	-3.293
H14	1.302	0.526	-5.792
H15	1.334	-1.189	-2.926
H16	1.237	3.623	0.700
H17	-2.068	4.064	0.648
H18	-3.684	-1.894	2.914
H19	-2.998	-2.395	-0.326
H20	-4.653	0.353	0.629
H21	2.906	0.356	2.514
H22	-0.240	-4.515	3.149
H23	5.247	-2.716	4.266

Bonds of each atom but hydrogen, with their lengths:
C1: C2 2.521, H11 2.044, H12 2.043
C2: C1 2.521, C3 2.830, C4 2.847
C3: C2 2.830, H13 2.063, H14 2.055, H15 2.062
C4: C2 2.847, N5 2.749, H16 2.062, H17 2.062
N5: C4 2.749, C6 2.731, C7 2.553
C6: N5 2.731, H18 2.059, H19 2.068, H20 2.053
C7: N5 2.553, C8 2.563, H21 2.052
C8: C7 2.563, C9 2.731, H22 2.040
C9: C8 2.731, O10 2.299, H23 2.097
O10: C9 2.299

Double bonds: C1=C2, C7=C8, C9=O10

C=CN1C[C@H]1c1ccc(OC)cc1

atom	x (bohr)	y (bohr)	z (bohr)
C1	-2.642	-5.971	-4.714
C2	-3.728	-5.641	-2.462
N3	-3.169	-3.680	-0.762
C4	-5.113	-1.787	-0.299
C5	-2.773	-1.154	-1.751
C6	-0.714	0.399	-0.649
C7	0.028	2.636	-1.837
C8	1.896	4.153	-0.812
C9	3.067	3.453	1.445
O10	4.871	5.064	2.316
C11	6.066	4.409	4.613
C12	2.361	1.221	2.644
C13	0.480	-0.288	1.586
H14	-1.265	-4.651	-5.441
H15	-3.092	-7.612	-5.833
H16	-5.077	-6.994	-1.726
H17	-6.858	-1.953	-1.357
H18	-5.273	-1.153	1.637
H19	-3.048	-0.937	-3.771
H20	-0.870	3.196	-3.589
H21	2.479	5.883	-1.723
H22	7.091	2.627	4.442
H23	7.389	5.923	5.014
H24	4.699	4.267	6.149
H25	3.255	0.629	4.378
H26	-0.056	-2.038	2.495

Bonds of each atom but hydrogen, with their lengths:
C1: C2 2.522, H14 2.041, H15 2.037
C2: C1 2.522, N3 2.655, H16 2.047
N3: C2 2.655, C4 2.753, C5 2.741
C4: N3 2.753, C5 2.826, H17 2.047, H18 2.043
C5: N3 2.741, C4 2.826, C6 2.805, H19 2.050
C6: C5 2.805, C7 2.639, C13 2.625
C7: C6 2.639, C8 2.616, H20 2.047
C8: C7 2.616, C9 2.637, H21 2.040
C9: C8 2.637, O10 2.571, C12 2.630
O10: C9 2.571, C11 2.671
C11: O10 2.671, H22 2.063, H23 2.050, H24 2.061
C12: C9 2.630, C13 2.633, H25 2.039
C13: C6 2.625, C12 2.633, H26 2.044

Double bond: C1=C2
Aromatic bonds: C6:C7, C6:C13, C7:C8, C8:C9, C9:C12, C12:C13